Tautomeric equilibria (computed, isolated molecules, 298.15 K, machine-learned potential, ±0.8 kcal/mol)

tautomer A: tautomer B | ΔH (A to B) (kcal/mol) | ΔG (A to B) (kcal/mol) | B at equilibrium (%)
- O=C(CB(O)O)CC(O)c1ccc([N+](=O)[O-])cc1: O=[N+]([O-])c1ccc(C(O)C=C(O)CB(O)O)cc1 | 15.1 | 14.9 | <1
- O=C(CB(O)O)CC(O)c1ccc([N+](=O)[O-])cc1: O=[N+]([O-])c1ccc(C(O)CC(O)=CB(O)O)cc1 | 6.9 | 7.7 | <1